Hydrolysis of the C(=O)-O bond with O by substituent (calculated, isolated molecules, 298.15 K, from a machine-learned potential, ±0.5 kcal/mol):

| substituent | molecule | product | reaction enthalpy (kcal/mol) |
| --- | --- | --- | --- |
| methyl | CCNC(=O)OCS | CCNC(=O)O + OCS | 3.1 |
| hydroxymethyl | O=C(NCCO)OCS | O=C(O)NCCO + OCS | 2.8 |
| methylsulfonyl | CS(=O)(=O)CNC(=O)OCS | CS(=O)(=O)CNC(=O)O + OCS | 2.9 |
| acetamido | CC(=O)NCNC(=O)OCS | CC(=O)NCNC(=O)O + OCS | 2.9 |
| fluoro | O=C(NCF)OCS | O=C(O)NCF + OCS | 3.1 |
| amino | NCNC(=O)OCS | NCNC(=O)O + OCS | 2.9 |
| methoxy | COCNC(=O)OCS | COCNC(=O)O + OCS | 3.0 |
| aminomethyl | NCCNC(=O)OCS | NCCNC(=O)O + OCS | 3.1 |
| chloro | O=C(NCCl)OCS | O=C(O)NCCl + OCS | 3.1 |
| cyclopropyl | O=C(NCC1CC1)OCS | O=C(O)NCC1CC1 + OCS | 3.0 |
| benzyl | O=C(NCCc1ccccc1)OCS | O=C(O)NCCc1ccccc1 + OCS | 3.7 |
| trifluoromethyl | O=C(NCC(F)(F)F)OCS | O=C(O)NCC(F)(F)F + OCS | 3.0 |
| ethynyl | C#CCNC(=O)OCS | C#CCNC(=O)O + OCS | 3.0 |
| formyl | O=CCNC(=O)OCS | O=CCNC(=O)O + OCS | 3.0 |
| ethyl | CCCNC(=O)OCS | CCCNC(=O)O + OCS | 3.1 |
| bromo | O=C(NCBr)OCS | O=C(O)NCBr + OCS | 3.2 |
| phenyl | O=C(NCc1ccccc1)OCS | O=C(O)NCc1ccccc1 + OCS | 3.1 |
| methylthio | CSCNC(=O)OCS | CSCNC(=O)O + OCS | 3.4 |
| tert-butyl | CC(C)(C)CNC(=O)OCS | CC(C)(C)CNC(=O)O + OCS | 3.1 |
| carboxy | O=C(O)CNC(=O)OCS | O=C(O)CNC(=O)O + OCS | 3.0 |
| hydroxy | O=C(NCO)OCS | O=C(O)NCO + OCS | 2.8 |
| mercapto | O=C(NCS)OCS | O=C(O)NCS + OCS | 3.0 |
| nitro | O=C(NC[N+](=O)[O-])OCS | O=C(O)NC[N+](=O)[O-] + OCS | 3.2 |
| vinyl | C=CCNC(=O)OCS | C=CCNC(=O)O + OCS | 3.1 |
| cyano | N#CCNC(=O)OCS | N#CCNC(=O)O + OCS | 3.0 |
| acetyl | CC(=O)CNC(=O)OCS | CC(=O)CNC(=O)O + OCS | 3.0 |
| isopropyl | CC(C)CNC(=O)OCS | CC(C)CNC(=O)O + OCS | 3.2 |
| carbamoyl | NC(=O)CNC(=O)OCS | NC(=O)CNC(=O)O + OCS | 2.8 |
| H | CNC(=O)OCS | CNC(=O)O + OCS | 3.0 |
| dimethylamino | CN(C)CNC(=O)OCS | CN(C)CNC(=O)O + OCS | 3.6 |